Electron affinities of radicals, calculated (isolated molecules, 298.15 K, ±2 kJ/mol)

radical                         anion                                 electron affinity (kJ/mol)
O=C(O)[C]1CCN(S)C1              O=C(O)[C-]1CCN(S)C1                   174.5
N#CN[N]c1ccccc1                 N#CN[N-]c1ccccc1                      196.5
O=C(O)C1CCN([S])C1              O=C(O)C1CCN([S-])C1                   196.7
N#C[N]Nc1ccccc1                 N#C[N-]Nc1ccccc1                      199.1
O=C1N[C](c2ccc(F)cc2)C(=O)N1    O=c1[nH]c(=O)[c-](-c2ccc(F)cc2)[nH]1  205.6
CC[CH]C(=O)c1cccc(Br)c1         CC[CH-]C(=O)c1cccc(Br)c1              211.8
[CH2]C(=O)NCNC(=O)NCOC          [CH2-]C(=O)NCNC(=O)NCOC               211.9
CS(=O)(=O)[CH]C(O)c1ccc(F)cc1   CS(=O)(=O)[CH-]C(O)c1ccc(F)cc1        254.9
[CH2]S(=O)(=O)CC(O)c1ccc(F)cc1  [CH2-]S(=O)(=O)CC(O)c1ccc(F)cc1       267.8
COC[N]C(=O)NCNC(C)=O            COC[N-]C(=O)NCNC(C)=O                 287.7
COCNC(=O)[N]CNC(C)=O            COCNC(=O)[N-]CNC(C)=O                 308.1
COCNC(=O)NC[N]C(C)=O            COCNC(=O)NC[N-]C(C)=O                 314.4
CS(=O)(=O)CC([O])c1ccc(F)cc1    CS(=O)(=O)CC([O-])c1ccc(F)cc1         315.3
O=C1[N]C(c2ccc(F)cc2)C(=O)N1    O=C1[N-]C(c2ccc(F)cc2)C(=O)N1         342.4
[O]C(=O)C1CCN(S)C1              O=C([O-])C1CCN(S)C1                   352.5
C=CCC(=NO)C([O])=O              C=CCC(=NO)C(=O)[O-]                   360.4
O=C1[N]C(=O)C(c2ccc(F)cc2)N1    O=C1[N-]C(=O)C(c2ccc(F)cc2)N1         409.5